Computed positions (Å), relaxed positions (Å), forces (eV/Å, ±0.009) and work on the way back, half of force times distance (eV), a distorted molecule. Atoms in the order of the SMILES, hydrogens last

## C[S@@](=O)[C@@H]1COOO1

atom x y z x0 y0 z0 Fx Fy Fz work
C1 0.750 1.374 1.578 0.750 1.374 1.578 0.066 -0.029 0.033 0.000
S2 0.401 -0.333 1.162 0.401 -0.333 1.162 -0.400 0.271 -0.049 0.000
O3 -0.781 -0.751 1.956 -0.781 -0.751 1.956 0.149 -0.023 0.002 0.000
C4 -0.289 0.028 -0.494 -0.289 0.028 -0.494 -2.467 2.721 0.298 0.000
C5 -0.787 -1.284 -1.132 -0.787 -1.284 -1.132 -0.177 0.125 -0.061 0.000
O6 -0.139 -1.286 -2.394 -0.139 -1.286 -2.394 -0.019 -0.022 -0.004 0.000
O7 1.115 -0.699 -2.061 1.115 -0.699 -2.061 0.002 -0.067 -0.052 0.000
O8 0.684 0.518 -1.383 0.684 0.518 -1.383 -0.280 0.101 0.261 0.000
H9 1.185 1.377 2.573 1.185 1.377 2.573 0.014 -0.002 0.012 0.000
H10 1.457 1.776 0.854 1.457 1.776 0.854 -0.011 -0.005 -0.001 0.000
H11 -0.187 1.928 1.574 -0.187 1.928 1.574 -0.018 -0.025 -0.019 0.000
H12 -1.295 1.015 -0.346 -1.063 0.787 -0.378 3.094 -3.066 -0.445 0.716
H13 -0.493 -2.146 -0.533 -0.493 -2.146 -0.533 0.017 0.027 0.021 0.000
H14 -1.856 -1.292 -1.321 -1.856 -1.292 -1.321 0.030 -0.006 0.004 0.000

Sum of the work: 0.716 eV. Energy above the relaxed shape: 0.977 eV